# Computed conformers (isolated molecules, atoms numbered as in the SMILES, hydrogens last, from a machine-learned potential, ±0.4 kJ/mol)

## C=Cc1cc(C#N)cc(C=O)c1

conformer: shape | ΔE (kJ/mol)
1: C1-C2-C3-C4 0°; C8-C9-C10-O11 179° | 0.0
2: C1-C2-C3-C4 -173°; C8-C9-C10-O11 -179° | 0.1

19
C=Cc1cc(C#N)cc(C=O)c1 conformer 1, 0.0 kJ/mol
C 3.319 -0.325 0.261
C 2.137 -0.891 0.520
C 0.817 -0.332 0.197
C 0.658 0.907 -0.436
C -0.611 1.399 -0.725
C -0.749 2.669 -1.379
N -0.865 3.692 -1.909
C -1.751 0.665 -0.386
C -1.599 -0.563 0.240
C -2.802 -1.350 0.598
O -2.763 -2.434 1.130
C -0.326 -1.055 0.528
H 4.235 -0.822 0.540
H 3.411 0.634 -0.227
H 2.115 -1.855 1.012
H 1.519 1.499 -0.711
H -2.735 1.053 -0.614
H -3.766 -0.876 0.342
H -0.246 -2.017 1.019

19
C=Cc1cc(C#N)cc(C=O)c1 conformer 2, 0.1 kJ/mol
C 0.378 0.496 3.214
C -0.035 1.127 2.112
C -0.061 0.564 0.755
C -0.390 1.401 -0.314
C -0.426 0.917 -1.621
C -0.769 1.800 -2.699
N -1.049 2.512 -3.568
C -0.135 -0.421 -1.882
C 0.187 -1.260 -0.820
C 0.482 -2.687 -1.090
O 0.754 -3.492 -0.231
C 0.221 -0.775 0.484
H 0.745 -0.520 3.198
H 0.359 0.997 4.170
H -0.379 2.151 2.194
H -0.620 2.442 -0.130
H -0.165 -0.799 -2.895
H 0.437 -2.982 -2.153
H 0.466 -1.471 1.275

## C#CC[C@@](N)(O)CCC#N

1: C2-C3-C4-N5 -66°; C3-C4-N5-H14 168°; C3-C4-O6-H16 -52°; C3-C4-C7-C8 63°; C4-C7-C8-C9 -80° | 0.0
2: C2-C3-C4-N5 -64°; C3-C4-N5-H14 49°; C3-C4-O6-H16 -54°; C3-C4-C7-C8 -180°; C4-C7-C8-C9 177° | 0.2
3: C2-C3-C4-N5 -63°; C3-C4-N5-H14 56°; C3-C4-O6-H16 -57°; C3-C4-C7-C8 -164°; C4-C7-C8-C9 -66° | 0.6
4: C2-C3-C4-N5 -64°; C3-C4-N5-H14 54°; C3-C4-O6-H16 -55°; C3-C4-C7-C8 -68°; C4-C7-C8-C9 -177° | 0.9
5: C2-C3-C4-N5 -180°; C3-C4-N5-H14 176°; C3-C4-O6-H16 55°; C3-C4-C7-C8 56°; C4-C7-C8-C9 173° | 2.2

## CC#CCOC(=O)CS(C)(=O)=O

1: C3-C4-O5-C6 81°; C4-O5-C6-O7 0°; O5-C6-C8-S9 -110°; C6-C8-S9-C10 -69° | 0.0
2: C3-C4-O5-C6 -80°; C4-O5-C6-O7 0°; O5-C6-C8-S9 111°; C6-C8-S9-C10 70° | 0.0
3: C3-C4-O5-C6 -177°; C4-O5-C6-O7 2°; O5-C6-C8-S9 111°; C6-C8-S9-C10 70° | 0.4
4: C3-C4-O5-C6 -177°; C4-O5-C6-O7 3°; O5-C6-C8-S9 110°; C6-C8-S9-C10 70° | 0.4
5: C3-C4-O5-C6 80°; C4-O5-C6-O7 6°; O5-C6-C8-S9 109°; C6-C8-S9-C10 69° | 0.6